**Reaction enthalpies from bond strengths (computed, gas phase, 298.15 K, bond dissociation enthalpies in kcal/mol, ±0.5 kcal/mol)**

CCC(N)C(=O)OCF + O -> CC(O)C(N)C(=O)OCF + [H][H]: ΔH 16.2 kcal/mol
  broken: C-H in CCC(N)C(=O)OCF 99.8, O-H in O 118.6
  formed: C-O in CC(O)C(N)C(=O)OCF 98.1, H-H in [H][H] 104.1